## Isomers (calculated, isolated molecules, 298.15 K, ±1.1 kJ/mol)

### C18H28N4OS

isomer: ΔH relative to the lowest isomer listed (kJ/mol)
- C#C[C@@]12C[C@@](C=C)(NC)C[C@]1(NC)C[C@H](SC#CN)C[C@H]2[C@H](N)O: 9
- C#C[C@@]12C[C@@](C=C)(NC)C[C@]1(NC)C[C@@H](SC#CN)C[C@@H]2[C@@H](N)O: 5
- C#C[C@@]12C[C@@](C=C)(NC)C[C@]1(NC)C[C@H](SC#CN)C[C@@H]2[C@@H](N)O: 0
- C#C[C@@]12C[C@@](C=C)(NC)C[C@@]1(NC)C[C@@H](SC#CN)C[C@H]2[C@@H](N)O: 10

### C5H14N2OSi

- C[Si](C)(C)/C(CN)=N/O: 2
- C[Si](C)(C)/C(CN)=N\O: 0